Reaction energies, calculated (isolated molecules, 298.15 K, machine-learned potential, ±0.03 eV)

{"reaction": "FC(F)(F)N1NCCC1Cl + hydrogen chloride (Cl) → FC(F)(F)N1CCCN1 + chlorine (ClCl)", "type": "reverse of the chlorination of a saturated carbon", "reaction_enthalpy_ev": 1.310, "delta_g_ev": 1.289}
{"reaction": "FC(F)(F)N1CCC(Cl)N1 + hydrogen chloride (Cl) → FC(F)(F)N1CCCN1 + chlorine (ClCl)", "type": "reverse of the chlorination of a saturated carbon", "reaction_enthalpy_ev": 1.317, "delta_g_ev": 1.288}